Calculated enthalpies of isomers (isolated molecules, 298.15 K):

C9H11F3OSSi (±0.7 kcal/mol):

isomer: relative enthalpy (kcal/mol)
CSCO[SiH2]c1ccc(C(F)(F)F)cc1: 0.0
C[S@](=O)C[SiH2]c1ccc(C(F)(F)F)cc1: 32.0

C15H33FN4O2Si (±0.3 kcal/mol):

CC(=O)NC[Si](C)(C)[C@](NN)(NCC(C)C)[C@H]1C[C@@H]1C[C@H](O)F: 0.0
CC(=O)NC[Si](C)(C)[C@](NN)(NCC(C)C)[C@H]1C[C@H]1C[C@H](O)F: 4.6
CC(=O)NC[Si](C)(C)[C@](NN)(NCC(C)C)[C@H]1C[C@H]1C[C@@H](O)F: 6.3
CC(=O)NC[Si](C)(C)[C@](NN)(NCC(C)C)[C@@H]1C[C@H]1C[C@H](O)F: 7.7

C8H12O3S (±0.2 kcal/mol):

C#C[C@H]1CCCO[C@H]1S(C)(=O)=O: 0.0
C#C[C@H]1CCCO[C@@H]1S(C)(=O)=O: 0.8

C5H5BrO2 (±0.18 kcal/mol):

C=C/C=C(\Br)C(=O)O: 0.0
C=C/C=C(/Br)C(=O)O: 2.5